# Vibrations (calculated, isolated molecules, harmonic)

## O=S(=O)(N[C@@H]1CCS[C@H]1O)[C@@H]1CN1, C6H12N2O3S2

Vibrational wavenumbers, cm⁻¹: 38, 68, 74, 106, 113, 169, 187, 231, 236, 258, 313, 326, 371, 405, 444, 495, 520, 556, 566, 588, 645, 708, 738, 761, 864, 870, 877, 906, 914, 969, 987, 1008, 1013, 1067, 1078, 1106, 1121, 1131, 1162, 1172, 1183, 1197, 1236, 1273, 1279, 1297, 1303, 1313, 1331, 1355, 1361, 1390, 1411, 1470, 1483, 1506, 1509, 3077, 3078, 3083, 3117, 3132, 3146, 3146, 3174, 3247, 3487, 3549, 3838
Zero-point energy: 124.6 kcal/mol
Entropy at 298.15 K (vibrations below 60 cm^-1 counted as 60): 479.9 J/(mol K)
Rotational constants (GHz): 1.103, 0.445, 0.390

## O=S(=O)(N[C@@H]1CCS[C@H]1O)[C@H]1CN1, C6H12N2O3S2

Vibrational wavenumbers, cm⁻¹: 36, 43, 82, 100, 121, 159, 183, 226, 233, 258, 306, 334, 380, 404, 458, 506, 531, 543, 573, 611, 649, 708, 734, 761, 865, 872, 876, 905, 917, 970, 990, 1008, 1015, 1066, 1078, 1112, 1123, 1133, 1161, 1176, 1182, 1196, 1234, 1270, 1279, 1297, 1301, 1322, 1337, 1357, 1363, 1386, 1411, 1467, 1482, 1506, 1506, 3056, 3080, 3082, 3107, 3132, 3146, 3146, 3174, 3248, 3482, 3535, 3837
Zero-point energy: 124.6 kcal/mol
Entropy at 298.15 K (vibrations below 60 cm^-1 counted as 60): 480.3 J/(mol K)
Rotational constants (GHz): 1.108, 0.427, 0.385

## C[Si](C)(C)c1ccnc(Br)n1, C7H11BrN2Si

Vibrational wavenumbers, cm⁻¹: 24, 79, 81, 143, 151, 165, 168, 173, 187, 192, 225, 242, 319, 354, 384, 423, 573, 630, 680, 682, 707, 712, 766, 768, 793, 797, 858, 871, 872, 880, 996, 1007, 1113, 1172, 1194, 1205, 1288, 1289, 1296, 1353, 1435, 1456, 1461, 1462, 1468, 1471, 1479, 1559, 1596, 3028, 3032, 3032, 3111, 3112, 3115, 3116, 3122, 3123, 3178, 3206
Zero-point energy: 104.9 kcal/mol
Entropy at 298.15 K (vibrations below 60 cm^-1 counted as 60): 486.0 J/(mol K)
Rotational constants (GHz): 1.297, 0.352, 0.303

## NCC=C=CCc1ccc([N+](=O)[O-])cc1, C11H12N2O2

Vibrational wavenumbers, cm⁻¹: 10, 18, 54, 63, 66, 97, 155, 170, 227, 244, 292, 312, 348, 383, 417, 447, 492, 528, 551, 559, 641, 645, 705, 735, 764, 820, 847, 850, 862, 872, 892, 901, 937, 984, 996, 1033, 1036, 1054, 1110, 1120, 1134, 1158, 1172, 1194, 1197, 1229, 1280, 1309, 1335, 1342, 1349, 1387, 1411, 1447, 1468, 1488, 1513, 1534, 1584, 1649, 1656, 1658, 2026, 3002, 3048, 3065, 3102, 3145, 3155, 3183, 3186, 3234, 3234, 3505, 3594
Zero-point energy: 134.7 kcal/mol
Entropy at 298.15 K (vibrations below 60 cm^-1 counted as 60): 510.8 J/(mol K)
Rotational constants (GHz): 1.261, 0.221, 0.196